Conformers of CC[C@@]1(S(C)(=O)=O)C[C@@H](Cl)[C@@](N)(C(=O)O)CC[C@H]2CCC[C@H]21 (computed, isolated molecules, atoms numbered as in the SMILES, hydrogens last, ±0.004 eV):

| conformer | shape | relative energy (eV) |
| --- | --- | --- |
| 1 | C1-C2-C3-S4 65°; C2-C3-S4-C5 55°; C9-C11-N12-H34 -85°; C9-C11-C13-O14 42°; C11-C13-O15-H36 6°; hydrogen bond O15-H···N12 1.86 Å | 0.000 |
| 2 | C1-C2-C3-S4 -60°; C2-C3-S4-C5 84°; C9-C11-N12-H34 33°; C9-C11-C13-O14 45°; C11-C13-O15-H36 5°; hydrogen bond O15-H···N12 1.85 Å | 0.017 |
| 3 | C1-C2-C3-S4 -153°; C2-C3-S4-C5 -54°; C9-C11-N12-H34 -86°; C9-C11-C13-O14 44°; C11-C13-O15-H36 6°; hydrogen bond O15-H···N12 1.86 Å | 0.067 |
| 4 | C1-C2-C3-S4 56°; C2-C3-S4-C5 53°; C9-C11-N12-H34 -60°; C9-C11-C13-O14 104°; C11-C13-O15-H36 -179° | 0.255 |
| 5 | C1-C2-C3-S4 -61°; C2-C3-S4-C5 -44°; C9-C11-N12-H34 61°; C9-C11-C13-O14 91°; C11-C13-O15-H36 178° | 0.300 |